Calculated reaction energies (isolated molecules, 298.15 K, from a machine-learned potential, ±0.05 eV):

reaction	type	heat of reaction (eV)
Fc1ccc(-c2nccc(-c3cccs3)n2)cc1 + nitric acid (O[N+](=O)[O-]) ⇌ O=[N+]([O-])c1cnc(-c2ccc(F)cc2)nc1-c1cccs1 + water (O)	nitration of the aromatic ring with nitric acid	-0.934
Fc1ccc(-c2nccc(-c3cccs3)n2)cc1 + chlorine (ClCl) ⇌ Fc1ccc(-c2nccc(-c3ccc(Cl)s3)n2)cc1 + hydrogen chloride (Cl)	chlorination of the aromatic ring	-1.105
Fc1ccc(-c2nccc(-c3cccs3)n2)cc1 + chlorine (ClCl) ⇌ Fc1ccc(-c2nccc(-c3cc(Cl)cs3)n2)cc1 + hydrogen chloride (Cl)	chlorination of the aromatic ring	-1.190
Fc1ccc(-c2nccc(-c3cccs3)n2)cc1 + nitric acid (O[N+](=O)[O-]) ⇌ O=[N+]([O-])c1ccsc1-c1ccnc(-c2ccc(F)cc2)n1 + water (O)	nitration of the aromatic ring with nitric acid	-1.024